# Electron affinities of radicals (calculated, isolated molecules, 298.15 K, ±1.8 kJ/mol)

| radical | anion | electron affinity (kJ/mol) |
| --- | --- | --- |
| CCC=NCC[NH] | CCC=NCC[NH-] | 90 |
| CCC=NCC[O] | CCC=NCC[O-] | 194 |